**Bond lengths and angles (computed, gas phase, atoms numbered as in the SMILES, hydrogens last)**

**COC(=O)[C@@H]1CC[C@@H](C(=O)O)[C@@H](SC)C1**

bond: length (Å)
C1-O2: 1.431
O2-C3: 1.344
C3=O4: 1.206
C3-C5: 1.507
C5-C6: 1.534
C6-C7: 1.524
C7-C8: 1.523
C8-C9: 1.509
C9=O10: 1.202
C9-O11: 1.351
C8-C12: 1.535
C12-S13: 1.823
S13-C14: 1.800
C12-C15: 1.527
C15-C5: 1.522

angle: value (degrees)
C1-O2-C3: 114.5
O2-C3-O4: 123.2
O2-C3-C5: 111.1
O4-C3-C5: 125.7
C3-C5-C6: 109.8
C3-C5-C15: 110.8
C6-C5-C15: 110.9
C5-C6-C7: 111.0
C6-C7-C8: 110.6
C7-C8-C9: 111.6
C7-C8-C12: 111.9
C9-C8-C12: 111.7
C8-C9-O10: 125.8
C8-C9-O11: 111.6

**COC(=O)[C@@H]1CC[C@@H](C(=O)O)[C@H](SC)C1**

bond: length (Å)
C1-O2: 1.432
O2-C3: 1.344
C3=O4: 1.205
C3-C5: 1.508
C5-C6: 1.522
C6-C7: 1.522
C7-C8: 1.536
C8-C9: 1.506
C9=O10: 1.205
C9-O11: 1.346
C8-C12: 1.526
C12-S13: 1.823
S13-C14: 1.804
C12-C15: 1.525
C15-C5: 1.535

angle: value (degrees)
C1-O2-C3: 114.4
O2-C3-O4: 123.3
O2-C3-C5: 111.2
O4-C3-C5: 125.5
C3-C5-C6: 111.3
C3-C5-C15: 109.4
C6-C5-C15: 110.8
C5-C6-C7: 110.6
C6-C7-C8: 111.1
C7-C8-C9: 108.6
C7-C8-C12: 111.1
C9-C8-C12: 110.6
C8-C9-O10: 125.2
C8-C9-O11: 112.2

**COC(=O)[C@@H]1CC[C@H](C(=O)O)[C@H](SC)C1**

bond: length (Å)
C1-O2: 1.431
O2-C3: 1.345
C3=O4: 1.204
C3-C5: 1.510
C5-C6: 1.522
C6-C7: 1.524
C7-C8: 1.537
C8-C9: 1.510
C9=O10: 1.204
C9-O11: 1.351
C8-C12: 1.536
C12-S13: 1.812
S13-C14: 1.801
C12-C15: 1.526
C15-C5: 1.533

angle: value (degrees)
C1-O2-C3: 114.4
O2-C3-O4: 123.2
O2-C3-C5: 111.2
O4-C3-C5: 125.7
C3-C5-C6: 111.2
C3-C5-C15: 110.5
C6-C5-C15: 110.9
C5-C6-C7: 110.4
C6-C7-C8: 113.4
C7-C8-C9: 111.4
C7-C8-C12: 110.3
C9-C8-C12: 111.1
C8-C9-O10: 126.2
C8-C9-O11: 111.6

**Cc1ccc(/C(O)=C\C(=O)CC(C)C)cc1**

bond: length (Å)
C1-C2: 1.502
C2:C3: 1.392
C3:C4: 1.391
C4:C5: 1.396
C5-C6: 1.476
C6-O7: 1.362
C6=C8: 1.347
C8-C9: 1.470
C9=O10: 1.219
C9-C11: 1.518
C11-C12: 1.521
C12-C13: 1.524
C12-C14: 1.524
C5:C15: 1.395
C15:C16: 1.385
C16:C2: 1.397

angle: value (degrees)
C1-C2-C3: 121.1
C1-C2-C16: 120.5
C3-C2-C16: 118.3
C2-C3-C4: 120.8
C3-C4-C5: 120.4
C4-C5-C6: 119.2
C4-C5-C15: 119.0
C6-C5-C15: 121.6
C5-C6-O7: 114.6
C5-C6-C8: 128.5
O7-C6-C8: 116.8
C6-C8-C9: 126.5
C8-C9-O10: 124.5
C8-C9-C11: 114.1